Isomers (calculated, isolated molecules, 298.15 K)

C11H12O2S (±1 kJ/mol):

isomer	ΔH relative to the lowest isomer listed (kJ/mol)
C=C[C@@H](OC/C=C/C=O)c1cccs1	0
C=C[C@@H](OC/C=C\C=O)c1cccs1	8

C10H19NO2 (±1 kJ/mol):

isomer	ΔH relative to the lowest isomer listed (kJ/mol)
COC(=O)[C@@H]1CCCN[C@@H]1C(C)C	0
COC(=O)[C@@H]1CCCN[C@H]1C(C)C	1

C8H13F3O3Si (±1 kJ/mol):

isomer	ΔH relative to the lowest isomer listed (kJ/mol)
C[Si](C)(C)[C@@H]1COC(=O)[C@H]1OC(F)(F)F	0
C[Si](C)(C)[C@@H]1COC(=O)[C@@H]1OC(F)(F)F	1

C16H23NS (±3 kJ/mol):

isomer	ΔH relative to the lowest isomer listed (kJ/mol)
CN(c1ccc2c(c1)SCCC2)C1CCCCC1	0
c1ccc(SC[C@@H]2CCC[C@@H]3CCN[C@@H]3C2)cc1	21
CC(C)[C@H]1C[C@@H](Sc2cncc3c2CCCC3)C1	42
C[C@@H]1CN[C@@H]2CS[C@]2(CCCc2ccccc2)C1	43

C6H9ClSi (±0.8 kJ/mol):

isomer	ΔH relative to the lowest isomer listed (kJ/mol)
[SiH3][C@H]1C=C[C@@H](Cl)C=C1	0
[SiH3][C@H]1C=C[C@H](Cl)C=C1	2

C11H19BSi (±2 kJ/mol):

isomer	ΔH relative to the lowest isomer listed (kJ/mol)
Cc1ccc(CB[Si](C)(C)C)cc1	0
C[Si](C)(C)BCCc1ccccc1	19

C10H13NO (±0.9 kJ/mol):

isomer	ΔH relative to the lowest isomer listed (kJ/mol)
NC/C=C/c1cccc(CO)c1	0
NC/C=C\c1cccc(CO)c1	9

C10H13NOSSi (±3 kJ/mol):

isomer	ΔH relative to the lowest isomer listed (kJ/mol)
C[Si](C)(C)c1csc2ccnc(O)c12	0
C[Si](C)(C)c1cc(-c2cccs2)on1	194